Geometry and vibrations, calculated (gas phase, Å, at the energy minimum)

**CS(=O)(=O)C[C@H](N)Br, C3H8BrNO2S**

Vibrational wavenumbers, cm⁻¹: 42, 102, 187, 194, 220, 262, 290, 328, 368, 438, 469, 493, 501, 600, 708, 764, 781, 916, 950, 981, 991, 1138, 1151, 1189, 1238, 1287, 1345, 1357, 1373, 1434, 1443, 1457, 1466, 1669, 3064, 3066, 3138, 3145, 3168, 3192, 3524, 3642
Zero-point energy: 323.4 kJ/mol
Entropy at 298.15 K (vibrations below 60 cm^-1 counted as 60): 404.2 J/(mol K)
Rotational constants (GHz): 2.119, 0.742, 0.643

16
C3H8BrNO2S
C 0.016 1.524 0.515
H 0.828 -2.671 -1.247
H 0.353 -0.255 1.699
C 1.000 -1.891 -0.508
H 0.159 2.157 1.382
O -0.970 -0.523 -1.507
S -0.580 -1.147 -0.272
H -1.075 1.502 -1.181
O -1.432 -2.127 0.331
H 1.701 -1.150 -0.875
Br 1.953 1.492 -0.172
H 1.327 -2.327 0.432
N -0.898 2.083 -0.372
H -0.678 3.032 -0.629
H -1.346 0.174 1.433
C -0.358 0.128 0.970

**COc1coc(C(C)(C)C)n1, C8H13NO2**

Vibrational wavenumbers, cm⁻¹: 19, 48, 122, 142, 180, 218, 241, 272, 276, 297, 325, 342, 352, 434, 465, 535, 578, 651, 704, 712, 770, 850, 954, 962, 971, 974, 998, 1055, 1056, 1089, 1124, 1186, 1192, 1211, 1249, 1267, 1279, 1356, 1379, 1400, 1407, 1432, 1482, 1484, 1492, 1494, 1498, 1506, 1510, 1512, 1524, 1603, 1666, 3034, 3036, 3043, 3051, 3112, 3114, 3122, 3123, 3126, 3127, 3132, 3167, 3320
Zero-point energy: 534.4 kJ/mol
Entropy at 298.15 K (vibrations below 60 cm^-1 counted as 60): 441.8 J/(mol K)
Rotational constants (GHz): 2.206, 0.703, 0.605

24
C8H13NO2
C 2.470 0.303 0.037
H -2.162 0.306 0.822
H 0.465 3.506 -1.075
H -1.583 -2.685 1.380
C 0.378 -0.242 0.023
H 1.587 4.614 -0.242
C -0.742 -1.992 1.352
C -0.690 -2.132 -1.146
H -0.810 -1.335 2.220
O 1.613 -0.773 0.085
C 1.081 3.657 -0.190
C -2.080 -0.380 -0.019
C 1.697 1.411 -0.050
H 0.180 -2.566 1.425
H 0.447 3.612 0.694
H -1.534 -2.821 -1.135
C -0.786 -1.183 0.053
N 0.364 1.054 -0.058
H 3.523 0.109 0.073
H -2.125 0.206 -0.935
H -0.713 -1.576 -2.083
O 2.118 2.683 -0.121
H -2.928 -1.064 0.001
H 0.230 -2.713 -1.111

**CC(=O)[C@H](CC(=O)O)c1ccccc1, C11H12O3**

Vibrational wavenumbers, cm⁻¹: 36, 39, 62, 71, 76, 118, 149, 210, 234, 258, 323, 337, 411, 465, 492, 519, 548, 608, 623, 634, 660, 666, 714, 764, 799, 846, 864, 910, 937, 962, 993, 1009, 1012, 1019, 1042, 1051, 1099, 1113, 1166, 1174, 1192, 1202, 1211, 1249, 1258, 1315, 1340, 1370, 1372, 1396, 1427, 1455, 1474, 1484, 1489, 1532, 1632, 1651, 1774, 1810, 3042, 3068, 3073, 3114, 3123, 3164, 3172, 3179, 3189, 3198, 3209, 3771
Zero-point energy: 550.0 kJ/mol
Entropy at 298.15 K (vibrations below 60 cm^-1 counted as 60): 488.7 J/(mol K)
Rotational constants (GHz): 1.234, 0.415, 0.379

26
C11H12O3
C 0.574 -1.809 -0.037
H 0.126 1.015 2.348
H -3.769 0.880 -0.685
H -0.127 -2.107 -0.816
C -3.028 1.531 1.222
H 2.871 1.372 -0.895
H -3.962 1.987 1.520
H 1.947 1.982 -2.289
C -1.719 0.323 -0.404
C 1.872 1.567 -1.288
H -2.006 2.051 3.036
H -1.635 -0.150 -1.374
O 0.838 -0.304 -2.348
C -0.728 0.984 1.684
H 1.383 2.273 -0.617
O 2.958 -1.859 -0.372
C 0.693 -0.295 0.035
C -2.919 0.908 -0.017
H 1.457 -0.027 0.766
C -0.612 0.354 0.446
H 2.691 -4.088 -0.711
C 1.905 -2.442 -0.331
C 1.120 0.268 -1.318
C -1.930 1.568 2.073
O 1.798 -3.768 -0.532
H 0.202 -2.214 0.905